Calculated proton affinities of NC(=S)CCCl (gas phase, 298.15 K, machine-learned potential, ±0.4 kcal/mol)

ion formed: atom | proton affinity (kcal/mol)
NC(=[SH+])CCCl: S | 210.2